Effects of one substituent, computed (gas phase, 298.15 K, ±0.6 kcal/mol)

Deprotonation enthalpy

substituent	molecule	product	deprotonation enthalpy (kcal/mol)
amino	CS(=O)(=O)CNS(=O)(=O)c1cccc(N)c1	CS(=O)(=O)[CH-]NS(=O)(=O)c1cccc(N)c1	352.4
hydroxymethyl	CS(=O)(=O)CNS(=O)(=O)c1cccc(CO)c1	CS(=O)(=O)[CH-]NS(=O)(=O)c1cccc(CO)c1	348.3
acetyl	CC(=O)c1cccc(S(=O)(=O)NCS(C)(=O)=O)c1	CC(=O)c1cccc(S(=O)(=O)N[CH-]S(C)(=O)=O)c1	347.4
methyl	Cc1cccc(S(=O)(=O)NCS(C)(=O)=O)c1	Cc1cccc(S(=O)(=O)N[CH-]S(C)(=O)=O)c1	352.8
ethynyl	C#Cc1cccc(S(=O)(=O)NCS(C)(=O)=O)c1	C#Cc1cccc(S(=O)(=O)N[CH-]S(C)(=O)=O)c1	348.8
mercapto	CS(=O)(=O)CNS(=O)(=O)c1cccc(S)c1	CS(=O)(=O)[CH-]NS(=O)(=O)c1cccc(S)c1	351.5
carboxy	CS(=O)(=O)CNS(=O)(=O)c1cccc(C(=O)O)c1	CS(=O)(=O)[CH-]NS(=O)(=O)c1cccc(C(=O)O)c1	349.0
H	CS(=O)(=O)CNS(=O)(=O)c1ccccc1	CS(=O)(=O)[CH-]NS(=O)(=O)c1ccccc1	350.4

substituent	molecule	product	deprotonation enthalpy (kcal/mol)
cyclobutyl	CSC(=O)CC1CCC1	CSC(=O)[CH-]C1CCC1	359.5
fluoromethyl	CSC(=O)CCF	CSC(=O)[CH-]CF	351.9
phenoxy	CSC(=O)COc1ccccc1	CSC(=O)[CH-]Oc1ccccc1	354.1
4-fluorophenyl	CSC(=O)Cc1ccc(F)cc1	CSC(=O)[CH-]c1ccc(F)cc1	343.6
carbamoyl	CSC(=O)CC(N)=O	CSC(=O)[CH-]C(N)=O	338.5
fluoro	CSC(=O)CF	CSC(=O)[CH-]F	359.7
acetoxy	CSC(=O)COC(C)=O	CSC(=O)[CH-]OC(C)=O	354.0
mercapto	CSC(=O)CS	CSC(=O)[CH-]S	351.1

Hydrogenation of the C=O bond with [H][H]

substituent	molecule	product	reaction enthalpy (kcal/mol)
carbamoyl	NC(=O)CC(=O)C(O)S	NC(=O)CC(O)C(O)S	-18.9
silyl	O=C(C[SiH3])C(O)S	OC(S)C(O)C[SiH3]	-13.7
chloromethyl	O=C(CCCl)C(O)S	OC(S)C(O)CCCl	-16.8
methyl	CCC(=O)C(O)S	CCC(O)C(O)S	-15.0
phenyl	O=C(Cc1ccccc1)C(O)S	OC(S)C(O)Cc1ccccc1	-16.0
H	CC(=O)C(O)S	CC(O)C(O)S	-15.9
trifluoromethoxy	O=C(COC(F)(F)F)C(O)S	OC(S)C(O)COC(F)(F)F	-19.2